Distorted molecules: calculated positions (Å) and forces (meV/Å, ±9); atoms in the order of the SMILES, hydrogens last

## COc1ccc([C@@H]2O[C@@H]2C(C)(C)C)cc1

Energy above the relaxed shape: 5636 meV

| atom | x (Å) | y (Å) | z (Å) | Fx (meV/Å) | Fy (meV/Å) | Fz (meV/Å) |
| --- | --- | --- | --- | --- | --- | --- |
| C1 | 0.365 | -3.074 | 3.898 | -1509 | -2360 | 4864 |
| O2 | -0.644 | -2.983 | 2.960 | 1853 | 716 | -662 |
| C3 | -0.164 | -2.349 | 1.814 | -2414 | -1177 | -1106 |
| C4 | -1.150 | -2.337 | 0.821 | -2 | -462 | -1536 |
| C5 | -0.734 | -1.745 | -0.516 | -8397 | -4272 | 5575 |
| C6 | 0.385 | -1.159 | -0.548 | 5166 | 3707 | -4505 |
| C7 | 0.735 | -0.490 | -1.902 | -3840 | -4450 | -548 |
| O8 | 1.658 | 0.420 | -1.990 | 7144 | 1990 | 808 |
| C9 | 0.446 | 0.869 | -2.273 | -3544 | 6066 | -627 |
| C10 | -0.128 | 2.163 | -1.470 | -3769 | -5625 | 4076 |
| C11 | 0.080 | 1.831 | 0.113 | -5566 | 7435 | -5080 |
| C12 | -1.749 | 2.047 | -1.637 | 1273 | -9 | 738 |
| C13 | 0.333 | 3.476 | -1.860 | 3641 | -3628 | -3796 |
| C14 | 1.336 | -1.160 | 0.441 | 118 | -186 | -803 |
| C15 | 1.136 | -1.837 | 1.569 | -2067 | -526 | 2673 |
| H16 | 1.257 | -3.632 | 3.731 | 546 | -397 | -1213 |
| H17 | 0.613 | -2.215 | 4.452 | 481 | 2075 | -338 |
| H18 | -0.049 | -3.612 | 4.868 | 173 | 328 | -2113 |
| H19 | -2.218 | -2.893 | 1.018 | 2928 | 1702 | -589 |
| H20 | -1.682 | -1.663 | -1.025 | 747 | 230 | -1569 |
| H21 | 0.684 | -1.138 | -2.850 | 25 | 185 | 1723 |
| H22 | 0.319 | 1.237 | -3.295 | -47 | -1103 | -523 |
| H23 | 0.978 | 1.935 | 0.287 | 9235 | -404 | 2000 |
| H24 | -0.460 | 1.124 | 0.459 | -2961 | -5288 | 2051 |
| H25 | -0.288 | 2.750 | 0.653 | -219 | -532 | -495 |
| H26 | -2.103 | 1.011 | -1.260 | 417 | 1862 | -570 |
| H27 | -1.910 | 2.135 | -2.715 | -570 | -22 | 112 |
| H28 | -2.244 | 2.927 | -1.076 | 638 | -1558 | -881 |
| H29 | 0.051 | 3.502 | -2.941 | 763 | 803 | 529 |
| H30 | 1.435 | 3.421 | -1.675 | -586 | 716 | -715 |
| H31 | -0.053 | 4.223 | -1.353 | -2087 | 3498 | 2449 |
| H32 | 2.218 | -0.638 | 0.275 | 1489 | 814 | -264 |
| H33 | 1.761 | -1.750 | 2.419 | 942 | -129 | 333 |

Bond to hydrogen, length, relaxed length, force on H away from its neighbour:
C1–H16 1.065 1.091 855
C1–H17 1.052 1.091 1630
C1–H18 1.184 1.085 -1941
C4–H19 1.220 1.081 -3434
C5–H20 1.079 1.082 101
C7–H21 1.149 1.087 -1526
C9–H22 1.094 1.089 123
C11–H23 0.921 1.089 9341
C11–H24 0.955 1.088 6335
C11–H25 1.128 1.092 -599
C12–H26 1.158 1.091 -1979
C12–H27 1.094 1.092 -28
C12–H28 1.155 1.091 -1888
C13–H29 1.117 1.091 -686
C13–H30 1.119 1.090 -731
C13–H31 0.982 1.090 4746
C14–H32 1.038 1.079 1716
C15–H33 1.059 1.080 813

## O=C[C@@H](/C=C\c1ccco1)[C@@H]1CO1

Energy above the relaxed shape: 5315 meV

| atom | x (Å) | y (Å) | z (Å) | Fx (meV/Å) | Fy (meV/Å) | Fz (meV/Å) |
| --- | --- | --- | --- | --- | --- | --- |
| O1 | -1.485 | 2.983 | 2.271 | 5591 | -6301 | 1328 |
| C2 | -0.614 | 1.859 | 2.420 | -7015 | 4513 | -2521 |
| C3 | -0.174 | 1.068 | 1.125 | 2596 | -2045 | 10523 |
| C4 | -0.274 | 1.502 | -0.092 | -1290 | 10113 | -5769 |
| C5 | -0.644 | 1.012 | -1.247 | 504 | 3233 | -2641 |
| C6 | -0.670 | -0.296 | -1.598 | -1411 | -4859 | -641 |
| C7 | -0.956 | -0.978 | -2.763 | 927 | -2144 | 4459 |
| C8 | -0.939 | -2.404 | -2.467 | 915 | 3207 | 2005 |
| C9 | -0.617 | -2.528 | -1.149 | -757 | -203 | 1339 |
| O10 | -0.557 | -1.214 | -0.550 | 455 | -2160 | -1546 |
| C11 | 1.269 | 0.876 | 1.544 | 3370 | -267 | 159 |
| C12 | 1.978 | -0.353 | 1.317 | 3240 | 1183 | -241 |
| O13 | 1.726 | -0.166 | 2.638 | -2468 | 1742 | 678 |
| H14 | -0.566 | 1.259 | 3.380 | 349 | 1209 | -885 |
| H15 | -0.502 | 0.090 | 1.224 | -1365 | -1972 | 582 |
| H16 | -0.250 | 2.842 | -0.092 | 22 | -3944 | -135 |
| H17 | -0.749 | 1.719 | -2.127 | 99 | -892 | 1275 |
| H18 | -1.086 | -0.664 | -3.690 | -595 | 1897 | -3744 |
| H19 | -1.043 | -3.070 | -3.227 | -291 | -2168 | -1430 |
| H20 | -0.567 | -3.478 | -0.472 | 41 | 2434 | -1200 |
| H21 | 1.977 | 1.719 | 1.510 | -882 | -32 | 479 |
| H22 | 3.032 | -0.436 | 1.129 | 751 | 910 | -330 |
| H23 | 1.589 | -1.074 | 0.765 | -2783 | -3453 | -1744 |

Bond to hydrogen, length, relaxed length, force on H away from its neighbour:
C2–H14 1.133 1.103 -1375
C3–H15 1.036 1.090 2349
C4–H16 1.340 1.082 -3943
C5–H17 1.134 1.082 -1555
C7–H18 0.987 1.076 4197
C8–H19 1.016 1.075 2521
C9–H20 1.168 1.074 -2674
C11–H21 1.101 1.086 -606
C12–H22 1.074 1.081 725
C12–H23 0.988 1.081 4591